# Effects of one substituent, calculated (isolated molecules, 298.15 K, machine-learned potential, ±2 kJ/mol)

## Bond dissociation enthalpy

substituent    molecule                      product                          bond dissociation enthalpy (kJ/mol)
hydroxymethyl  C#Cc1cccc(C(=O)NCCO)c1        C#Cc1c[c]ccc1 + O=[C]NCCO        427
acetyl         C#Cc1cccc(C(=O)NCC(C)=O)c1    C#Cc1c[c]ccc1 + CC(=O)CN[C]=O    427
dimethylamino  C#Cc1cccc(C(=O)NCN(C)C)c1     C#Cc1c[c]ccc1 + CN(C)CN[C]=O     421
acetamido      C#Cc1cccc(C(=O)NCNC(C)=O)c1   C#Cc1c[c]ccc1 + CC(=O)NCN[C]=O   428
chloro         C#Cc1cccc(C(=O)NCCl)c1        C#Cc1c[c]ccc1 + O=[C]NCCl        427
isopropyl      C#Cc1cccc(C(=O)NCC(C)C)c1     C#Cc1c[c]ccc1 + CC(C)CN[C]=O     424
tert-butyl     C#Cc1cccc(C(=O)NCC(C)(C)C)c1  C#Cc1c[c]ccc1 + CC(C)(C)CN[C]=O  423
vinyl          C#Cc1cccc(C(=O)NCC=C)c1       C#Cc1c[c]ccc1 + C=CCN[C]=O       423

substituent      molecule                         product                                  bond dissociation enthalpy (kJ/mol)
ethyl            CCc1cc2cccc(C3CC3)c2[nH]1        CCc1cc2cc[c]c(C3CC3)c2[nH]1 + [H]        474
trifluoromethyl  FC(F)(F)c1cc2cccc(C3CC3)c2[nH]1  FC(F)(F)c1cc2cc[c]c(C3CC3)c2[nH]1 + [H]  471
carboxy          O=C(O)c1cc2cccc(C3CC3)c2[nH]1    O=C(O)c1cc2cc[c]c(C3CC3)c2[nH]1 + [H]    473
chloro           Clc1cc2cccc(C3CC3)c2[nH]1        Clc1cc2cc[c]c(C3CC3)c2[nH]1 + [H]        474
methoxycarbonyl  COC(=O)c1cc2cccc(C3CC3)c2[nH]1   COC(=O)c1cc2cc[c]c(C3CC3)c2[nH]1 + [H]   474
isopropyl        CC(C)c1cc2cccc(C3CC3)c2[nH]1     CC(C)c1cc2cc[c]c(C3CC3)c2[nH]1 + [H]     473
dimethylamino    CN(C)c1cc2cccc(C3CC3)c2[nH]1     CN(C)c1cc2cc[c]c(C3CC3)c2[nH]1 + [H]     474
H                c1cc(C2CC2)c2[nH]ccc2c1          [c]1ccc2cc[nH]c2c1C1CC1 + [H]            474

## Proton affinity

substituent     molecule                               product                                     proton affinity (kJ/mol)
cyclobutyl      N=C(CC1CCC1)OCc1ccc([N+](=O)[O-])cc1   [NH2+]=C(CC1CCC1)OCc1ccc([N+](=O)[O-])cc1   941
isopropyl       CC(C)CC(=N)OCc1ccc([N+](=O)[O-])cc1    CC(C)CC(=[NH2+])OCc1ccc([N+](=O)[O-])cc1    935
dihydroxyboryl  N=C(CB(O)O)OCc1ccc([N+](=O)[O-])cc1    [NH2+]=C(CB(O)O)OCc1ccc([N+](=O)[O-])cc1    938
methoxy         COCC(=N)OCc1ccc([N+](=O)[O-])cc1       COCC(=[NH2+])OCc1ccc([N+](=O)[O-])cc1       931
acetyl          CC(=O)CC(=N)OCc1ccc([N+](=O)[O-])cc1   CC(=O)CC(=[NH2+])OCc1ccc([N+](=O)[O-])cc1   947
ethynyl         C#CCC(=N)OCc1ccc([N+](=O)[O-])cc1      C#CCC(=[NH2+])OCc1ccc([N+](=O)[O-])cc1      923
acetoxy         CC(=O)OCC(=N)OCc1ccc([N+](=O)[O-])cc1  CC(=O)OCC(=[NH2+])OCc1ccc([N+](=O)[O-])cc1  921
H               CC(=N)OCc1ccc([N+](=O)[O-])cc1         CC(=[NH2+])OCc1ccc([N+](=O)[O-])cc1         924